# Calculated conformers (isolated molecules, atoms numbered as in the SMILES, hydrogens last, machine-learned potential, ±0.4 kJ/mol)

## COC(=O)/C=C/C=C/C1CCC1

conformer	shape	relative energy (kJ/mol)
1	C1-O2-C3-O4 0°; O2-C3-C5-C6 180°; C5-C6-C7-C8 -180°; C7-C8-C9-C10 -128°	0.0
2	C1-O2-C3-O4 0°; O2-C3-C5-C6 0°; C5-C6-C7-C8 -179°; C7-C8-C9-C10 -127°	2.6
3	C1-O2-C3-O4 0°; O2-C3-C5-C6 179°; C5-C6-C7-C8 179°; C7-C8-C9-C10 -133°	4.1
4	C1-O2-C3-O4 0°; O2-C3-C5-C6 179°; C5-C6-C7-C8 180°; C7-C8-C9-C10 -57°	7.9
5	C1-O2-C3-O4 0°; O2-C3-C5-C6 -180°; C5-C6-C7-C8 -28°; C7-C8-C9-C10 -128°	13.3

## COC(=O)/C=C/C=C\C1CCC1

conformer	shape	relative energy (kJ/mol)
1	C1-O2-C3-O4 0°; O2-C3-C5-C6 -179°; C5-C6-C7-C8 -179°; C7-C8-C9-C10 128°	0.0
2	C1-O2-C3-O4 0°; O2-C3-C5-C6 -1°; C5-C6-C7-C8 178°; C7-C8-C9-C10 132°	3.0
3	C1-O2-C3-O4 0°; O2-C3-C5-C6 1°; C5-C6-C7-C8 179°; C7-C8-C9-C10 -180°	11.2
4	C1-O2-C3-O4 0°; O2-C3-C5-C6 -179°; C5-C6-C7-C8 -180°; C7-C8-C9-C10 -55°	11.3

## COC(=O)/C=C\C=C/C1CCC1

conformer	shape	relative energy (kJ/mol)
1	C1-O2-C3-O4 -1°; O2-C3-C5-C6 180°; C5-C6-C7-C8 180°; C7-C8-C9-C10 131°	0.0
2	C1-O2-C3-O4 0°; O2-C3-C5-C6 177°; C5-C6-C7-C8 -178°; C7-C8-C9-C10 165°	4.8
3	C1-O2-C3-O4 0°; O2-C3-C5-C6 -2°; C5-C6-C7-C8 -179°; C7-C8-C9-C10 124°	6.7
4	C1-O2-C3-O4 0°; O2-C3-C5-C6 -180°; C5-C6-C7-C8 -180°; C7-C8-C9-C10 179°	7.9
5	C1-O2-C3-O4 0°; O2-C3-C5-C6 -177°; C5-C6-C7-C8 -180°; C7-C8-C9-C10 -55°	13.0

## COC(=O)/C=C\C=C\C1CCC1

conformer	shape	relative energy (kJ/mol)
1	C1-O2-C3-O4 0°; O2-C3-C5-C6 178°; C5-C6-C7-C8 -179°; C7-C8-C9-C10 -127°	0.0
2	C1-O2-C3-O4 0°; O2-C3-C5-C6 179°; C5-C6-C7-C8 -179°; C7-C8-C9-C10 -130°	4.2
3	C1-O2-C3-O4 0°; O2-C3-C5-C6 6°; C5-C6-C7-C8 178°; C7-C8-C9-C10 127°	7.1
4	C1-O2-C3-O4 0°; O2-C3-C5-C6 2°; C5-C6-C7-C8 180°; C7-C8-C9-C10 -115°	8.1
5	C1-O2-C3-O4 0°; O2-C3-C5-C6 1°; C5-C6-C7-C8 180°; C7-C8-C9-C10 -131°	11.1

## COC(=O)/C=C/C=C\Cc1ccccc1

conformer	shape	relative energy (kJ/mol)
1	C1-O2-C3-O4 0°; O2-C3-C5-C6 -178°; C5-C6-C7-C8 -178°; C7-C8-C9-C10 -114°; C8-C9-C10-C11 70°	0.0
2	C1-O2-C3-O4 0°; O2-C3-C5-C6 179°; C5-C6-C7-C8 180°; C7-C8-C9-C10 115°; C8-C9-C10-C11 -83°	0.4
3	C1-O2-C3-O4 1°; O2-C3-C5-C6 3°; C5-C6-C7-C8 -179°; C7-C8-C9-C10 -114°; C8-C9-C10-C11 63°	2.7
4	C1-O2-C3-O4 0°; O2-C3-C5-C6 -1°; C5-C6-C7-C8 179°; C7-C8-C9-C10 -115°; C8-C9-C10-C11 -128°	2.7
5	C1-O2-C3-O4 -1°; O2-C3-C5-C6 -2°; C5-C6-C7-C8 -179°; C7-C8-C9-C10 114°; C8-C9-C10-C11 103°	3.0